Computed reaction thermochemistry (isolated molecules, 298.15 K, ±4 kJ/mol)

reaction: reaction enthalpy (kJ/mol) | ΔG (kJ/mol)
COC(O)(CC1CO1)c1ccc(N)cc1 + chlorine, ClCl -> COC(O)(CC1CO1)c1ccc(N)c(Cl)c1 + hydrogen chloride, Cl: -129 | -125
COC(O)(CC1CO1)c1ccc(N)cc1 + nitric acid, O[N+](=O)[O-] -> COC(O)(CC1CO1)c1ccc(N)cc1[N+](=O)[O-] + water, O: -112 | -104
COC(O)(CC1CO1)c1ccc(N)cc1 + methane, C -> methyloxirane, CC1CO1 + COC(C)(O)c1ccc(N)cc1: 20 | 8
COC(O)(CC1CO1)c1ccc(N)cc1 + water, O -> COC(O)(CC(O)CO)c1ccc(N)cc1: -91 | -46
COC(O)(CC1CO1)c1ccc(N)cc1 + chlorine, ClCl -> COC(O)(CC1(Cl)CO1)c1ccc(N)cc1 + hydrogen chloride, Cl: -124 | -120
COC(O)(CC1CO1)c1ccc(N)cc1 + nitric acid, O[N+](=O)[O-] -> COC(O)(CC1CO1)c1ccc(N)c([N+](=O)[O-])c1 + water, O: -134 | -126
COC(O)(CC1CO1)c1ccc(N)cc1 -> COC(=CC1CO1)c1ccc(N)cc1 + water, O: 65 | 16
COC(O)(CC1CO1)c1ccc(N)cc1 + methane, C -> COC(O)CC1CO1 + Cc1ccc(N)cc1: 30 | 15